Geometry (calculated, gas phase, Å, at the energy minimum)

**C#Cc1coc(OC(C)=O)n1, C7H5NO3**

16
C#Cc1coc(OC(C)=O)n1
C 1.03 2.31 2.52
C 0.44 0.02 -0.19
O 0.97 1.01 0.56
H 0.90 3.22 1.94
H -2.84 -2.10 -4.34
N -0.42 0.14 -1.13
H 0.44 -3.04 -0.87
C 0.24 -1.99 -0.87
H 0.58 2.42 3.50
O -0.51 0.47 2.19
C -2.19 -1.84 -3.55
C -1.45 -1.53 -2.65
C -0.57 -1.17 -1.59
C 0.38 1.17 1.81
O 0.90 -1.22 0.05
H 2.10 2.12 2.61

Rotational constants (GHz): 3.605, 0.575, 0.552

**NN[C@H]1CC[C@H]2CCCC[C@H]21, C9H18N2**

29
NN[C@H]1CC[C@H]2CCCC[C@H]21
H -1.41 1.94 -0.82
C 1.15 0.19 -0.62
H 0.57 0.69 -1.40
H -2.53 1.78 0.51
C -0.47 1.30 1.01
H -0.84 1.17 2.04
H 2.00 0.85 -0.41
H 2.25 -1.64 -0.41
H 0.13 -2.87 0.45
N 0.24 2.56 0.98
H -1.32 -2.85 -0.54
H -2.91 -0.48 -0.15
H 0.78 -3.00 -1.90
H 1.81 1.69 1.91
H -1.28 -1.21 1.38
C 0.29 0.02 0.63
H 1.10 2.91 2.72
C -1.90 -0.14 -0.37
C -1.66 1.32 0.04
C 0.44 -2.04 -1.50
N 1.40 2.61 1.80
C 1.63 -1.15 -1.16
H -0.14 -1.57 -2.30
H -1.77 -0.26 -1.45
H 0.56 2.75 0.03
C -0.44 -2.27 -0.27
C -0.86 -0.97 0.40
H 2.26 -1.00 -2.04
H 0.93 -0.34 1.44

Rotational constants (GHz): 1.821, 0.854, 0.679

**NN[C@H]1CC[C@H]2CCCC[C@@H]21, C9H18N2**

29
NN[C@H]1CC[C@H]2CCCC[C@@H]21
H 0.06 -1.16 -2.43
H -2.76 -0.29 0.93
H 2.78 -1.18 -1.05
H 0.82 -1.47 0.50
H -0.77 2.54 1.14
H -0.67 0.74 -0.93
H 1.22 2.18 -0.18
C -1.77 -0.67 1.15
H 2.52 -1.00 -2.77
N -1.44 1.80 1.30
H -1.90 -1.52 -0.85
H 2.96 1.19 -1.69
H 1.36 1.15 -2.41
H 1.99 0.77 0.56
C -1.27 -1.62 0.03
C -0.01 0.39 -0.13
C 0.74 -1.48 -1.63
H -2.90 1.60 2.62
H -1.42 1.59 3.31
H -1.29 -2.67 0.33
H -1.81 -1.17 2.11
N -1.99 2.04 2.59
H 0.86 -2.57 -1.73
H -0.06 0.37 2.01
C 2.09 -0.78 -1.79
C 1.33 1.09 -0.26
C 1.97 0.73 -1.60
C -0.77 0.51 1.18
C 0.14 -1.12 -0.29

Rotational constants (GHz): 2.004, 0.750, 0.578